Conformers, calculated (gas phase, atoms numbered as in the SMILES, hydrogens last, ±0.4 kJ/mol)

CC(=O)/C=C/c1cccc(CC(C)=O)c1

conformer: shape, ΔE (kJ/mol)
1: C1-C2-C4-C5 0°; C4-C5-C6-C7 6°; C9-C10-C11-C12 114°; C10-C11-C12-C13 -79°, 0.0
2: C1-C2-C4-C5 0°; C4-C5-C6-C7 4°; C9-C10-C11-C12 -117°; C10-C11-C12-C13 77°, 0.0
3: C1-C2-C4-C5 0°; C4-C5-C6-C7 -177°; C9-C10-C11-C12 -69°; C10-C11-C12-C13 -79°, 0.2
4: C1-C2-C4-C5 0°; C4-C5-C6-C7 6°; C9-C10-C11-C12 -68°; C10-C11-C12-C13 -74°, 1.1
5: C1-C2-C4-C5 -1°; C4-C5-C6-C7 -178°; C9-C10-C11-C12 -67°; C10-C11-C12-C13 -166°, 3.4

CCOCP(C)C

1: C1-C2-O3-C4 180°; C2-O3-C4-P5 180°; O3-C4-P5-C6 -51°, 0.0
2: C1-C2-O3-C4 -78°; C2-O3-C4-P5 -179°; O3-C4-P5-C6 -52°, 5.2
3: C1-C2-O3-C4 -180°; C2-O3-C4-P5 77°; O3-C4-P5-C6 74°, 5.9
4: C1-C2-O3-C4 179°; C2-O3-C4-P5 178°; O3-C4-P5-C6 71°, 6.1
5: C1-C2-O3-C4 72°; C2-O3-C4-P5 171°; O3-C4-P5-C6 70°, 11.3